**Calculated reaction energies (gas phase, 298.15 K, from a machine-learned potential, ±0.03 eV)**

reaction: type | reaction enthalpy (eV) | ΔG (eV) | log10 K
CC(C)C1C=CC(Cl)C=C1 + Br ⇌ CC(C)C1C=CC(Cl)C(Br)C1: addition of hydrogen bromide to the C=C bond | -0.679 | -0.189 | 3.2
CC(C)C1C=CC(Cl)C=C1 + Br ⇌ CC(C)C1C=CC(Cl)CC1Br: addition of hydrogen bromide to the C=C bond | -0.659 | -0.180 | 3.1
CC(C)C1C=CC(Cl)C=C1 + [H][H] ⇌ CC(C)C1C=CC(Cl)CC1: hydrogenation of the C=C bond | -1.154 | -0.763 | 12.9
CC(C)C1C=CC(Cl)C=C1 + O ⇌ CC(C)C1C=CC(Cl)C(O)C1: addition of water to the C=C bond | -0.433 | 0.080 | -1.3
CC(C)C1C=CC(N(C)C)C=C1 + O ⇌ CC(C)C1C=CC(N(C)C)C(O)C1: addition of water to the C=C bond | -0.437 | 0.058 | -1.0
CC(C)C1C=CC(N(C)C)C=C1 + Br ⇌ CC(C)C1C=CC(N(C)C)CC1Br: addition of hydrogen bromide to the C=C bond | -0.645 | -0.155 | 2.6
CC(C)C1C=CC(N(C)C)C=C1 + BrBr ⇌ CC(C)C1C=CC(N(C)C)C(Br)C1Br: addition of bromine to the C=C bond | -1.140 | -0.626 | 10.6
CC(C)C1C=CC(N(C)C)C=C1 + C ⇌ CC + CCC1C=CC(N(C)C)C=C1: exchange of groups with methane | 0.171 | 0.118 | -2.0
CC(C)C1C=CC(N)C=C1 + ClCl ⇌ CC(C)(Cl)C1C=CC(N)C=C1 + Cl: chlorination of a saturated carbon | -1.443 | -1.394 | 23.6
CC(C)C1C=CC(N)C=C1 + O ⇌ CC(C)C1C=CC(N)C(O)C1: addition of water to the C=C bond | -0.488 | 0.029 | -0.5
CC(C)C1C=CC(N)C=C1 + Br ⇌ CC(C)C1C=CC(N)C(Br)C1: addition of hydrogen bromide to the C=C bond | -0.742 | -0.261 | 4.4
CC(C)C1C=CC(N)C=C1 + O ⇌ CC(C)C1C=CC(N)CC1O: addition of water to the C=C bond | -0.349 | 0.145 | -2.4
CC(C)C1C=CC([Si](C)(C)C)C=C1 + O ⇌ CC(C)C1C=CC([Si](C)(C)C)CC1O: addition of water to the C=C bond | -0.290 | 0.228 | -3.9
CC(C)C1C=CC([Si](C)(C)C)C=C1 + O ⇌ CC(C)C1C=CC([Si](C)(C)C)C(O)C1: addition of water to the C=C bond | -0.306 | 0.221 | -3.7
CC(C)C1C=CC([Si](C)(C)C)C=C1 + ClCl ⇌ CC(C)C1C=CC([Si](C)(C)CCl)C=C1 + Cl: chlorination of a saturated carbon | -1.125 | -1.093 | 18.5
CC(C)C1C=CC([Si](C)(C)C)C=C1 + Cl ⇌ CC(C)C1C=CC([Si](C)(C)C)CC1Cl: addition of hydrogen chloride to the C=C bond | -0.536 | -0.043 | 0.7
CC(C)C1C=CCC=C1 + Cl ⇌ CC(C)C1C=CCC(Cl)C1: addition of hydrogen chloride to the C=C bond | -0.621 | -0.141 | 2.4
CC(C)C1C=CCC=C1 + BrBr ⇌ CC(C)C1C=CCC(Br)C1Br: addition of bromine to the C=C bond | -1.221 | -0.689 | 11.7
CC(C)C1C=CCC=C1 + [H][H] ⇌ CC(C)C1C=CCCC1: hydrogenation of the C=C bond | -1.132 | -0.735 | 12.4
CC(C)C1C=CCC=C1 + C ⇌ CC + CCC1C=CCC=C1: exchange of groups with methane | 0.170 | 0.122 | -2.1
CC1C=CC([Si](C)(C)C)C=C1 + O ⇌ CC1C=CC([Si](C)(C)C)CC1O: addition of water to the C=C bond | -0.319 | 0.172 | -2.9
CC1C=CC([Si](C)(C)C)C=C1 + Br ⇌ CC1C=CC([Si](C)(C)C)C(Br)C1: addition of hydrogen bromide to the C=C bond | -0.653 | -0.157 | 2.7
CC1C=CC([Si](C)(C)C)C=C1 + Br ⇌ CC1C=CC([Si](C)(C)C)CC1Br: addition of hydrogen bromide to the C=C bond | -0.661 | -0.184 | 3.1
CC1C=CC([Si](C)(C)C)C=C1 + ClCl ⇌ CC1(Cl)C=CC([Si](C)(C)C)C=C1 + Cl: chlorination of a saturated carbon | -1.484 | -1.446 | 24.4